**Geometry (calculated, isolated molecules, Å, at the energy minimum)**

25
C12H11FO
H 1.6841 -1.8565 1.9224
C 0.9057 -4.2207 -0.3377
H -1.0495 2.7622 -1.8952
H -2.0040 4.8542 -0.9311
H -1.7213 4.2513 0.6999
C 1.4608 -3.6573 0.7984
O -0.4970 0.5715 -0.4602
C 0.2202 2.0329 1.0584
C 1.2593 -2.3059 1.0359
C 0.5136 -1.5238 0.1482
H 2.0338 -4.2719 1.4762
H -0.6100 -1.5324 -1.6785
C 0.7804 0.7504 1.3563
H -2.4164 2.4060 -0.8655
C -0.0325 -2.1278 -0.9872
C 0.3153 -0.1050 0.4054
C 0.1606 -3.4811 -1.2358
C -1.3923 2.7860 -0.8587
H -0.3559 4.6182 -0.3537
H -0.2549 -3.9588 -2.1103
C -0.5467 1.8713 -0.0499
H 0.3699 2.9511 1.5980
C -1.3658 4.2116 -0.3288
H 1.4444 0.5044 2.1660
F 1.0982 -5.5299 -0.5723

Structure: CCc1ccc(-c2ccc(F)cc2)o1